# Conformers, calculated (gas phase, atoms numbered as in the SMILES, hydrogens last, ±0.004 eV)

## O=C(O)CCOC(=O)OCBr

conformer  shape                                                                                    ΔE (eV)
1          O1-C2-O3-H12 0°; O1-C2-C4-C5 -1°; C2-C4-C5-O6 174°; C4-C5-O6-C7 79°; C5-O6-C7-O8 0°      0.000
2          O1-C2-O3-H12 1°; O1-C2-C4-C5 28°; C2-C4-C5-O6 68°; C4-C5-O6-C7 80°; C5-O6-C7-O8 0°       0.006
3          O1-C2-O3-H12 -1°; O1-C2-C4-C5 125°; C2-C4-C5-O6 -55°; C4-C5-O6-C7 -79°; C5-O6-C7-O8 -2°  0.020
4          O1-C2-O3-H12 -1°; O1-C2-C4-C5 130°; C2-C4-C5-O6 -58°; C4-C5-O6-C7 -80°; C5-O6-C7-O8 -2°  0.030
5          O1-C2-O3-H12 0°; O1-C2-C4-C5 -139°; C2-C4-C5-O6 174°; C4-C5-O6-C7 80°; C5-O6-C7-O8 0°    0.059

## O=C(O)CCOC(=O)OCC(F)(F)F

conformer  shape                                                                                  ΔE (eV)
1          O1-C2-O3-H15 0°; O1-C2-C4-C5 0°; C2-C4-C5-O6 175°; C4-C5-O6-C7 80°; C5-O6-C7-O8 1°     0.000
2          O1-C2-O3-H15 0°; O1-C2-C4-C5 -19°; C2-C4-C5-O6 -70°; C4-C5-O6-C7 171°; C5-O6-C7-O8 1°  0.004
3          O1-C2-O3-H15 0°; O1-C2-C4-C5 -3°; C2-C4-C5-O6 174°; C4-C5-O6-C7 79°; C5-O6-C7-O8 -1°   0.010
4          O1-C2-O3-H15 0°; O1-C2-C4-C5 -20°; C2-C4-C5-O6 -70°; C4-C5-O6-C7 174°; C5-O6-C7-O8 2°  0.011
5          O1-C2-O3-H15 0°; O1-C2-C4-C5 0°; C2-C4-C5-O6 -176°; C4-C5-O6-C7 -80°; C5-O6-C7-O8 0°   0.012

## O=C(O)CCOC(=O)OCCCO

conformer  shape                                                                                                                   ΔE (eV)
1          O1-C2-O3-H14 0°; O1-C2-C4-C5 1°; C2-C4-C5-O6 -180°; C4-C5-O6-C7 -179°; C5-O6-C7-O8 0°                                   0.000
2          O1-C2-O3-H14 1°; O1-C2-C4-C5 28°; C2-C4-C5-O6 69°; C4-C5-O6-C7 81°; C5-O6-C7-O8 0°                                      0.032
3          O1-C2-O3-H14 0°; O1-C2-C4-C5 0°; C2-C4-C5-O6 -180°; C4-C5-O6-C7 179°; C5-O6-C7-O8 0°                                    0.036
4          O1-C2-O3-H14 -3°; O1-C2-C4-C5 60°; C2-C4-C5-O6 56°; C4-C5-O6-C7 75°; C5-O6-C7-O8 3°                                     0.039
5          O1-C2-O3-H14 14°; O1-C2-C4-C5 -130°; C2-C4-C5-O6 39°; C4-C5-O6-C7 68°; C5-O6-C7-O8 8°; hydrogen bond O3-H···O13 1.91 Å  0.050